**Conformers, computed (isolated molecules, atoms numbered as in the SMILES, hydrogens last, ±0.1 kcal/mol)**

O[C@H](N[C@]12CCC[C@H]1CCO2)[C@@]12CCCOCC[C@@H]1SCC2:

| conformer | shape | relative energy (kcal/mol) |
| --- | --- | --- |
| 1 | H23-O1-C2-N3 21°; O1-C2-N3-C4 104°; C2-N3-C4-C5 -56°; O1-C2-C12-C13 65° | 0.00 |
| 2 | H23-O1-C2-N3 14°; O1-C2-N3-C4 104°; C2-N3-C4-C5 -62°; O1-C2-C12-C13 72° | 0.00 |
| 3 | H23-O1-C2-N3 -44°; O1-C2-N3-C4 75°; C2-N3-C4-C5 -169°; O1-C2-C12-C13 63°; hydrogen bond O1-H···O11 1.96 Å | 0.10 |
| 4 | H23-O1-C2-N3 -48°; O1-C2-N3-C4 79°; C2-N3-C4-C5 -170°; O1-C2-C12-C13 -58°; hydrogen bond O1-H···O11 2.00 Å | 2.20 |
| 5 | H23-O1-C2-N3 -12°; O1-C2-N3-C4 116°; C2-N3-C4-C5 -63°; O1-C2-C12-C13 -62° | 4.37 |

O[C@H](N[C@]12CCC[C@@H]1CCO2)[C@]12CCCOCC[C@H]1SCC2:

| conformer | shape | relative energy (kcal/mol) |
| --- | --- | --- |
| 1 | H23-O1-C2-N3 19°; O1-C2-N3-C4 99°; C2-N3-C4-C5 -64°; O1-C2-C12-C13 -53° | 0.00 |
| 2 | H23-O1-C2-N3 18°; O1-C2-N3-C4 103°; C2-N3-C4-C5 -65°; O1-C2-C12-C13 -64° | 0.03 |
| 3 | H23-O1-C2-N3 13°; O1-C2-N3-C4 107°; C2-N3-C4-C5 -61°; O1-C2-C12-C13 -47° | 0.66 |
| 4 | H23-O1-C2-N3 -147°; O1-C2-N3-C4 85°; C2-N3-C4-C5 -81°; O1-C2-C12-C13 -56° | 3.11 |
| 5 | H23-O1-C2-N3 165°; O1-C2-N3-C4 90°; C2-N3-C4-C5 -60°; O1-C2-C12-C13 59° | 3.59 |

C#C/C=C/C=N/[S@](C)=O:

| conformer | shape | relative energy (kcal/mol) |
| --- | --- | --- |
| 1 | C3-C4-C5-N6 179°; C5-N6-S7-C8 122° | 0.00 |
| 2 | C3-C4-C5-N6 -5°; C5-N6-S7-C8 121° | 2.27 |
| 3 | C3-C4-C5-N6 -179°; C5-N6-S7-C8 -130° | 5.78 |

C#C/C=C\C=N/[S@](C)=O:

| conformer | shape | relative energy (kcal/mol) |
| --- | --- | --- |
| 1 | C3-C4-C5-N6 179°; C5-N6-S7-C8 131° | 0.00 |
| 2 | C3-C4-C5-N6 172°; C5-N6-S7-C8 -103° | 4.64 |

C#C/C=C\C=N\[S@](C)=O:

| conformer | shape | relative energy (kcal/mol) |
| --- | --- | --- |
| 1 | C3-C4-C5-N6 178°; C5-N6-S7-C8 122° | 0.00 |
| 2 | C3-C4-C5-N6 2°; C5-N6-S7-C8 121° | 4.02 |
| 3 | C3-C4-C5-N6 -9°; C5-N6-S7-C8 121° | 4.05 |
| 4 | C3-C4-C5-N6 -179°; C5-N6-S7-C8 -126° | 5.47 |

O=N[C@H](CCO)c1ccc(Cl)cc1:

| conformer | shape | relative energy (kcal/mol) |
| --- | --- | --- |
| 1 | O1-N2-C3-C4 -107°; N2-C3-C4-C5 -176°; C3-C4-C5-O6 -58°; C4-C5-O6-H19 178°; N2-C3-C7-C8 -130° | 0.00 |
| 2 | O1-N2-C3-C4 -117°; N2-C3-C4-C5 71°; C3-C4-C5-O6 65°; C4-C5-O6-H19 -172°; N2-C3-C7-C8 -122° | 0.60 |
| 3 | O1-N2-C3-C4 -111°; N2-C3-C4-C5 178°; C3-C4-C5-O6 77°; C4-C5-O6-H19 -63°; N2-C3-C7-C8 55° | 1.20 |
| 4 | O1-N2-C3-C4 -115°; N2-C3-C4-C5 -180°; C3-C4-C5-O6 -178°; C4-C5-O6-H19 -176°; N2-C3-C7-C8 -120° | 1.35 |
| 5 | O1-N2-C3-C4 -117°; N2-C3-C4-C5 77°; C3-C4-C5-O6 63°; C4-C5-O6-H19 68°; N2-C3-C7-C8 61° | 1.38 |